## Geometry, calculated (isolated molecules, Å, at the energy minimum)

17
C7H8ClN
C -2.2304 0.6940 -0.9513
H 3.0845 -0.9169 -0.6267
H -1.5608 -1.3426 -1.2389
C 2.3156 0.2027 1.0297
H 3.2695 0.4487 1.4682
H -2.2235 1.4473 -0.1660
N -0.0770 0.3849 1.1640
H -1.6899 1.0910 -1.8102
H -3.2616 0.5144 -1.2506
H 0.8097 -1.4208 -1.5257
H -2.1664 -0.9967 0.3782
C 1.1316 0.6366 1.6186
C 2.1993 -0.5517 -0.1255
C -0.1839 -0.3498 0.0437
C -1.5807 -0.5925 -0.4480
Cl 1.2304 1.5845 3.0686
C 0.9337 -0.8330 -0.6280

Structure: CCc1cccc(Cl)n1

14
C5H6O2S
O 2.7610 1.7194 -0.2950
C 0.8508 0.4358 0.0883
H 1.2767 0.2584 1.0642
S -0.7899 -1.3038 2.1866
C 1.6076 1.2883 -0.8474
H -2.8918 -2.2008 0.5129
C -1.1734 -0.9632 0.4943
H -0.4938 -0.0461 2.5359
O 1.2726 1.5834 -1.9671
C -0.3087 -0.1065 -0.3057
H -2.4234 -1.4599 -1.1229
H -0.6499 0.1053 -1.3132
C -2.2298 -1.5742 -0.0653
H 3.1918 2.2640 -0.9656

Structure: C=C(S)/C=C/C(=O)O

14
C5H6O2S
H -2.5840 1.1466 -1.4703
C 1.1461 -0.9736 1.2027
O 1.6415 0.0729 1.5512
H -1.5142 2.6200 -1.8216
C -0.5680 0.9847 -0.8638
O 1.7036 -2.1588 1.5209
C -1.6156 1.6244 -1.4169
H 1.5164 1.3561 0.1406
H -0.5491 -2.1606 0.6584
S 1.0217 1.7237 -1.0483
H 2.5035 -1.9553 2.0211
C -0.8131 -0.3502 -0.3139
C -0.1195 -1.1848 0.4806
H -1.7694 -0.7452 -0.6408

Structure: C=C(S)/C=C\C(=O)O

39
C16H17N3O3
N 3.4866 0.1917 6.3207
N 3.6800 -0.3748 5.1651
H -2.5549 -0.9756 -2.5927
C -1.4471 1.7834 -1.4114
H 2.0884 -1.2385 1.0230
C 0.5472 0.5674 3.4539
C 2.3267 0.8765 6.5196
C 2.9249 -0.8779 2.9571
C -0.3586 -2.5211 -2.9629
O 1.1695 1.0294 -0.1524
C 0.1079 0.5253 0.0840
C -1.0778 -1.6347 -3.9974
C 1.9676 -0.7741 1.9902
H 3.8430 -1.4246 2.7994
H -0.3636 1.1155 3.6422
C -2.4987 1.6989 -2.5200
H 0.6275 -2.8351 -3.3048
H -3.4296 1.3045 -2.1030
H -1.8642 -0.1087 -0.4039
O -0.2179 -1.7382 -1.7620
H 2.2327 1.3209 7.5001
N 1.3410 1.0453 5.6706
C -1.0301 0.3968 -0.8909
H -1.1939 1.2364 -4.1854
C 2.7182 -0.2563 4.2141
H -2.8586 0.7176 -4.4192
C -0.5822 -0.4107 -2.0900
H -0.3608 -1.1872 -4.6873
C 0.7831 -0.0408 2.2560
C -1.6870 -0.5550 -3.1135
C 1.5298 0.4616 4.4645
H -1.8254 2.3848 -0.5840
H 0.2730 0.1096 -2.5472
C -2.0606 0.7997 -3.6805
H -0.5515 2.2836 -1.7864
H -1.8102 -2.1916 -4.5778
H -0.9394 -3.4062 -2.7082
O -0.2183 -0.0022 1.3003
H -2.7167 2.7045 -2.8800

Structure: O=C(Oc1ccc2nncnc2c1)[C@H]1CCC[C@H]2CCO[C@@H]21

39
C16H17N3O3
H -2.0287 -0.2363 -4.2104
H -0.9022 -2.3649 -0.6643
H -2.6845 -1.1045 -1.9762
C -0.5957 0.1024 2.0908
H 0.7557 -2.4431 -2.3832
H -1.7168 -2.2464 -2.8851
H -2.7191 2.3491 6.7695
N -0.8418 2.8736 6.1078
C -1.9980 2.1657 5.9858
C -1.6836 -1.2825 -2.3706
H -2.5149 -0.2986 2.9458
H 3.6264 -1.9391 -1.5251
C 0.6368 0.7998 2.1719
N 0.0818 2.7095 5.2054
C -1.3669 1.1325 4.0971
H 1.7783 2.2158 3.3080
C -1.3185 -0.1932 -3.3838
C 2.9395 -1.0941 -1.4810
O 1.7283 -1.5046 -0.8158
H 0.2233 -1.2680 -4.4697
H -1.4254 0.7850 -2.9145
O -0.7915 0.8567 -0.4368
C 2.5382 -0.5933 -2.8809
C -0.1517 1.8447 4.1856
C -0.7590 -0.3195 -0.2004
O -0.7655 -0.8180 1.0716
C 0.8560 1.6630 3.2050
N -2.3168 1.3096 5.0440
C 0.1149 -0.3362 -3.9050
C -1.5847 0.2444 3.0183
H 3.0926 0.2959 -3.1728
H 2.7100 -1.3667 -3.6316
H 0.8988 0.5689 -2.1384
C 1.0449 -0.3520 -2.7089
C -0.6923 -1.4411 -1.2015
C 0.7065 -1.5125 -1.7961
H 1.3800 0.6225 1.4080
H 3.3917 -0.3075 -0.8782
H 0.3539 0.4830 -4.5840

Structure: O=C(Oc1ccc2nncnc2c1)[C@H]1CCC[C@@H]2CCO[C@H]21

19
C9H9N
C -0.5528 2.1770 1.7812
C 0.1608 0.3258 -0.1928
H 0.0712 -0.4508 -2.1864
C 0.3871 -3.1149 -1.7961
H -2.3657 2.4294 0.6594
H 1.3498 1.7228 2.6653
N 0.6711 -3.8955 -2.6003
C -1.0617 0.9934 -0.2543
H -1.0312 -2.0986 -0.6532
C 0.6696 1.5176 1.8509
H 1.6038 -0.7251 -1.3746
H -1.7347 0.7972 -1.0796
C 1.0220 0.5982 0.8693
C 0.5242 -0.7022 -1.2277
C 0.0485 -2.0983 -0.8004
C -1.4181 1.9138 0.7250
H 1.9775 0.0914 0.9241
H -0.8263 2.8949 2.5408
H 0.5051 -2.3761 0.1494

Structure: N#CCCc1ccccc1